Enthalpies of isomers of C14H23NS (computed, isolated molecules, 298.15 K, from a machine-learned potential, ±0.3 kcal/mol)

isomer	relative enthalpy (kcal/mol)
C(=C/[C@H]1C[C@H]2CCC[C@@H]2CN1)/[C@@H]1CCSC1	0.0
C(=C/[C@H]1C[C@H]2CCC[C@@H]2CN1)/[C@H]1CCSC1	0.8
C(=C/[C@H]1C[C@H]2CCC[C@H]2CN1)/[C@H]1CCSC1	1.0
C(=C/[C@H]1C[C@@H]2CCC[C@H]2CN1)/[C@@H]1CCSC1	2.7